## Calculated conformers (gas phase, atoms numbered as in the SMILES, hydrogens last, ±0.1 kcal/mol)

### Nc1ccc(-c2ccc(O)s2)cc1

conformer,shape,energy above the lowest (kcal/mol)
1,H14-N1-C2-C3 26°; C4-C5-C6-C7 29°; C8-C9-O10-H20 2°,0.00
2,H14-N1-C2-C3 156°; C4-C5-C6-C7 28°; C8-C9-O10-H20 -170°,0.29

### Nc1ccc(-c2ccc(OC(F)(F)F)s2)cc1

conformer,shape,energy above the lowest (kcal/mol)
1,H18-N1-C2-C3 -26°; C4-C5-C6-C7 -150°; C8-C9-O10-C11 86°; C9-O10-C11-F12 -62°,0.00
2,H18-N1-C2-C3 -156°; C4-C5-C6-C7 -29°; C8-C9-O10-C11 -81°; C9-O10-C11-F12 -58°,0.03
3,H18-N1-C2-C3 -26°; C4-C5-C6-C7 -29°; C8-C9-O10-C11 -7°; C9-O10-C11-F12 -59°,1.19